**Vibrations of C=CCCOCC(F)F, C6H10F2O (calculated, gas phase, harmonic)**

Harmonic vibrations (cm^-1): 35, 44, 82, 97, 146, 168, 257, 318, 356, 427, 494, 522, 590, 682, 847, 879, 930, 938, 997, 1026, 1066, 1098, 1120, 1146, 1166, 1180, 1194, 1253, 1271, 1292, 1318, 1349, 1368, 1403, 1422, 1460, 1479, 1482, 1508, 1529, 1695, 2988, 3005, 3026, 3044, 3052, 3092, 3114, 3141, 3170, 3235
Zero-point energy: 410 kJ/mol
Entropy at 298.15 K (vibrations below 60 cm^-1 counted as 60): 420.3 J/(mol K)
Rotational constants (GHz): 4.182, 0.561, 0.556